Exchange of chlorine for hydroxyl with O by substituent, computed (isolated molecules, 298.15 K, from a machine-learned potential, ±0.8 kcal/mol)

substituent	molecule	product	reaction enthalpy (kcal/mol)
ethyl	CCC(Cl)CCc1ccc(OC)cc1	CCC(O)CCc1ccc(OC)cc1 + Cl	6.4
dimethylamino	COc1ccc(CCC(Cl)N(C)C)cc1	COc1ccc(CCC(O)N(C)C)cc1 + Cl	7.7
4-pyridyl	COc1ccc(CCC(Cl)c2ccncc2)cc1	COc1ccc(CCC(O)c2ccncc2)cc1 + Cl	5.1
H	COc1ccc(CCCCl)cc1	COc1ccc(CCCO)cc1 + Cl	7.1
acetyl	COc1ccc(CCC(Cl)C(C)=O)cc1	COc1ccc(CCC(O)C(C)=O)cc1 + Cl	0.8
ethynyl	C#CC(Cl)CCc1ccc(OC)cc1	C#CC(O)CCc1ccc(OC)cc1 + Cl	4.6